Bond strengths, calculated (gas phase, 298.15 K, from a machine-learned potential, ±1.8 kJ/mol)

CN(C)C=CCO

bond	radicals formed	bond dissociation enthalpy (kJ/mol)
C-H	CN(C)C=[C]CO + [H] (hydrogen atom)	464
C-H	CN(C)[C]=CCO + [H] (hydrogen atom)	444
O-H	CN(C)C=CC[O] + [H] (hydrogen atom)	442
C-C	[CH]=CN(C)C + [CH2]O	415
C-N	C[N]C + [CH]=CCO	404
C-H	[CH2]N(C)C=CCO + [H] (hydrogen atom)	381
C-H	CN(C)C=C[CH]O + [H] (hydrogen atom)	330
C-O	[CH2]C=CN(C)C + [OH] (hydroxyl radical)	329
C-N	[CH3] (methyl radical) + C[N]C=CCO	288

CN(C)C=CCl

bond	radicals formed	bond dissociation enthalpy (kJ/mol)
C-H	CN(C)C=[C]Cl + [H] (hydrogen atom)	460
C-H	CN(C)[C]=CCl + [H] (hydrogen atom)	432
C-N	C[N]C + [CH]=CCl	399
C-Cl	[CH]=CN(C)C + [Cl] (chlorine atom)	396
C-H	[CH2]N(C)C=CCl + [H] (hydrogen atom)	382
C-N	[CH3] (methyl radical) + C[N]C=CCl	276

CN(C)C=CF

bond	radicals formed	bond dissociation enthalpy (kJ/mol)
C-F	[CH]=CN(C)C + [F] (fluorine atom)	506
C-H	CN(C)C=[C]F + [H] (hydrogen atom)	474
C-H	CN(C)[C]=CF + [H] (hydrogen atom)	438
C-N	C[N]C + [CH]=CF	398
C-H	[CH2]N(C)C=CF + [H] (hydrogen atom)	383
C-N	[CH3] (methyl radical) + C[N]C=CF	273